Proton affinities, calculated (isolated molecules, 298.15 K, ±1.8 kJ/mol):

N#Cc1ccc(COC=O)cc1:

ion formed	atom	proton affinity (kJ/mol)
[NH+]#Cc1ccc(COC=O)cc1	N	814.1
N#Cc1ccc(COC=[OH+])cc1	O	779.2
N#Cc1ccc(C[OH+]C=O)cc1	O	707.7

NC(=O)COC=O:

ion formed	atom	proton affinity (kJ/mol)
NC(=[OH+])COC=O	O	862.1

NCOC=O:

ion formed	atom	proton affinity (kJ/mol)
[NH3+]COC=O	N	865.5

O=COCB(O)O:

ion formed	atom	proton affinity (kJ/mol)
OB(O)COC=[OH+]	O	813.9
O=C[OH+]CB(O)O	O	746.1